## Heats of reaction, calculated (isolated molecules, 298.15 K, from a machine-learned potential, ±2 kJ/mol)

reaction,type,heat of reaction (kJ/mol),ΔG (kJ/mol)
O=[N+]([O-])c1nnon1 + 3 [H][H] = Nc1nnon1 + 2 O,reduction of the nitro group with hydrogen,-545.4,-530.3
CC(=O)C1CN=NN1 + [H][H] = CC(O)C1CN=NN1,hydrogenation of the C=O bond,-68.2,-27.9